Effects of one substituent (calculated, isolated molecules, 298.15 K, from a machine-learned potential, ±0.5 kcal/mol)

Bond dissociation enthalpy:

substituent: molecule | product | bond dissociation enthalpy (kcal/mol)
H: CCC(Br)C(F)(F)F | CC[C](Br)C(F)(F)F + [H] | 98.6
2-oxopropyl: CC(=O)CCCC(Br)C(F)(F)F | CC(=O)CCC[C](Br)C(F)(F)F + [H] | 98.6
propargyl: C#CCCCC(Br)C(F)(F)F | C#CCCC[C](Br)C(F)(F)F + [H] | 98.7
dihydroxyboryl: OB(O)CCC(Br)C(F)(F)F | OB(O)CC[C](Br)C(F)(F)F + [H] | 98.9
4-cyanophenyl: N#Cc1ccc(CCC(Br)C(F)(F)F)cc1 | N#Cc1ccc(CC[C](Br)C(F)(F)F)cc1 + [H] | 98.9
4-chlorophenyl: FC(F)(F)C(Br)CCc1ccc(Cl)cc1 | FC(F)(F)[C](Br)CCc1ccc(Cl)cc1 + [H] | 99.1
trifluoromethoxy: FC(F)(F)OCCC(Br)C(F)(F)F | FC(F)(F)OCC[C](Br)C(F)(F)F + [H] | 99.9
methoxycarbonyl: COC(=O)CCC(Br)C(F)(F)F | COC(=O)CC[C](Br)C(F)(F)F + [H] | 99.9
carbamoyl: NC(=O)CCC(Br)C(F)(F)F | NC(=O)CC[C](Br)C(F)(F)F + [H] | 100.0

4-nitrophenyl: O=[N+]([O-])c1ccc(CSSCc2cccs2)cc1 | O=[N+]([O-])c1ccc(CSS[CH]c2cccs2)cc1 + [H] | 81.3
4-chlorophenyl: Clc1ccc(CSSCc2cccs2)cc1 | Clc1ccc(CSS[CH]c2cccs2)cc1 + [H] | 82.4
isopropyl: CC(C)CSSCc1cccs1 | CC(C)CSS[CH]c1cccs1 + [H] | 83.9
hydroxymethyl: OCCSSCc1cccs1 | OCCSS[CH]c1cccs1 + [H] | 84.0
phenoxy: c1ccc(OCSSCc2cccs2)cc1 | [CH](SSCOc1ccccc1)c1cccs1 + [H] | 84.6
trimethylsilyl: C[Si](C)(C)CSSCc1cccs1 | C[Si](C)(C)CSS[CH]c1cccs1 + [H] | 85.1
H: CSSCc1cccs1 | CSS[CH]c1cccs1 + [H] | 85.3
2-hydroxyethyl: OCCCSSCc1cccs1 | OCCCSS[CH]c1cccs1 + [H] | 86.2

Proton affinity:

substituent: molecule | product | proton affinity (kcal/mol)
cyano: N#CCC(N)CC(F)(F)F | N#CCC([NH3+])CC(F)(F)F | 206.6
trifluoromethyl: NC(CC(F)(F)F)CC(F)(F)F | [NH3+]C(CC(F)(F)F)CC(F)(F)F | 209.7
nitro: NC(C[N+](=O)[O-])CC(F)(F)F | [NH3+]C(C[N+](=O)[O-])CC(F)(F)F | 209.8
fluoro: NC(CF)CC(F)(F)F | [NH3+]C(CF)CC(F)(F)F | 211.2
chloro: NC(CCl)CC(F)(F)F | [NH3+]C(CCl)CC(F)(F)F | 212.0
bromo: NC(CBr)CC(F)(F)F | [NH3+]C(CBr)CC(F)(F)F | 212.5
H: CC(N)CC(F)(F)F | CC([NH3+])CC(F)(F)F | 214.7
mercapto: NC(CS)CC(F)(F)F | [NH3+]C(CS)CC(F)(F)F | 215.6
ethynyl: C#CCC(N)CC(F)(F)F | C#CCC([NH3+])CC(F)(F)F | 215.9
methyl: CCC(N)CC(F)(F)F | CCC([NH3+])CC(F)(F)F | 216.5
hydroxy: NC(CO)CC(F)(F)F | [NH3+]C(CO)CC(F)(F)F | 217.1
formyl: NC(CC=O)CC(F)(F)F | [NH3+]C(CC=O)CC(F)(F)F | 217.7
ethyl: CCCC(N)CC(F)(F)F | CCCC([NH3+])CC(F)(F)F | 217.7
vinyl: C=CCC(N)CC(F)(F)F | C=CCC([NH3+])CC(F)(F)F | 218.4
methylsulfonyl: CS(=O)(=O)CC(N)CC(F)(F)F | CS(=O)(=O)CC([NH3+])CC(F)(F)F | 218.7
isopropyl: CC(C)CC(N)CC(F)(F)F | CC(C)CC([NH3+])CC(F)(F)F | 218.7
carboxy: NC(CC(=O)O)CC(F)(F)F | [NH3+]C(CC(=O)O)CC(F)(F)F | 219.0
tert-butyl: CC(C)(C)CC(N)CC(F)(F)F | CC(C)(C)CC([NH3+])CC(F)(F)F | 219.1
methylthio: CSCC(N)CC(F)(F)F | CSCC([NH3+])CC(F)(F)F | 219.4
methoxy: COCC(N)CC(F)(F)F | COCC([NH3+])CC(F)(F)F | 219.6
cyclopropyl: NC(CC1CC1)CC(F)(F)F | [NH3+]C(CC1CC1)CC(F)(F)F | 219.7
phenyl: NC(Cc1ccccc1)CC(F)(F)F | [NH3+]C(Cc1ccccc1)CC(F)(F)F | 220.1
acetoxy: CC(=O)OCC(N)CC(F)(F)F | CC(=O)OCC([NH3+])CC(F)(F)F | 221.7
acetyl: CC(=O)CC(N)CC(F)(F)F | CC(=O)CC([NH3+])CC(F)(F)F | 221.9
methoxycarbonyl: COC(=O)CC(N)CC(F)(F)F | COC(=O)CC([NH3+])CC(F)(F)F | 222.2
amino: NCC(N)CC(F)(F)F | NCC([NH3+])CC(F)(F)F | 223.1
dimethylamino: CN(C)CC(N)CC(F)(F)F | CN(C)CC([NH3+])CC(F)(F)F | 224.2
benzyl: NC(CCc1ccccc1)CC(F)(F)F | [NH3+]C(CCc1ccccc1)CC(F)(F)F | 224.6
hydroxymethyl: NC(CCO)CC(F)(F)F | [NH3+]C(CCO)CC(F)(F)F | 225.2
carbamoyl: NC(=O)CC(N)CC(F)(F)F | NC(=O)CC([NH3+])CC(F)(F)F | 225.3
acetamido: CC(=O)NCC(N)CC(F)(F)F | CC(=O)NCC([NH3+])CC(F)(F)F | 228.2
aminomethyl: NCCC(N)CC(F)(F)F | NCCC([NH3+])CC(F)(F)F | 230.3